Calculated enthalpies of isomers (isolated molecules, 298.15 K)

C6H12N2Si (±0.4 kcal/mol):

isomer	ΔH relative to the lowest isomer listed (kcal/mol)
CN(/C=C/[SiH3])CCC#N	55.7
C[Si](C)(C)[C@@H]1N[C@H]1C#N	35.1
C[Si](C)(C)c1cn[nH]c1	11.4
C[Si](C)(C)c1cnc[nH]1	0.0

C5H9NO2S (±0.19 kcal/mol):

isomer	ΔH relative to the lowest isomer listed (kcal/mol)
COC(=O)[C@@H]1N[C@@H]1SC	2.1
COC(=O)[C@@H]1N[C@H]1SC	0.0